# Reaction enthalpies from bond strengths, computed (isolated molecules, 298.15 K, bond dissociation enthalpies in kJ/mol, ±2 kJ/mol)

C#CCC(=O)Nc1cccc(SC)c1 + CCl -> CCC(=O)Nc1cccc(SC)c1 + C#CCl
Broken: C-C in C#CCC(=O)Nc1cccc(SC)c1 510, C-Cl in CCl 350
Formed: C-C in CCC(=O)Nc1cccc(SC)c1 360, C-Cl in C#CCl 459
ΔH = 860 - 819 = 41 kJ/mol

O=COc1ncccn1 + F -> Fc1ncccn1 + O=CO
Broken: C-O in O=COc1ncccn1 431, F-H in F 570
Formed: C-F in Fc1ncccn1 542, O-H in O=CO 469
ΔH = 1001 - 1011 = -10 kJ/mol

CS(=O)(=O)CNC[N+](=O)[O-] + O -> CS(=O)(=O)CO + NC[N+](=O)[O-]
Broken: C-N in CS(=O)(=O)CNC[N+](=O)[O-] 367, O-H in O 496
Formed: C-O in CS(=O)(=O)CO 406, N-H in NC[N+](=O)[O-] 425
ΔH = 863 - 831 = 32 kJ/mol